**Conformers (calculated, isolated molecules, atoms numbered as in the SMILES, hydrogens last, from a machine-learned potential, ±0.004 eV)**

C#C[C@]1(Cl)C[C@@](NC)(NO)CC[C@@]1(Cl)OC(F)(F)F

{"conformer": "1", "shape": "C5-C6-N7-C8 179°; C5-C6-N9-O10 -63°; C6-N9-O10-H28 116°; C12-C13-O15-C16 -37°; C13-O15-C16-F17 -168°; C2 on C3 equatorial; Cl4 on C3 axial; N7 on C6 equatorial; N9 on C6 axial; Cl14 on C13 axial; O15 on C13 equatorial", "energy_above_the_lowest_ev": 0.000}
{"conformer": "2", "shape": "C5-C6-N7-C8 180°; C5-C6-N9-O10 -62°; C6-N9-O10-H28 116°; C12-C13-O15-C16 -78°; C13-O15-C16-F17 39°; C2 on C3 equatorial; Cl4 on C3 axial; N7 on C6 equatorial; N9 on C6 axial; Cl14 on C13 axial; O15 on C13 equatorial", "energy_above_the_lowest_ev": 0.051}
{"conformer": "3", "shape": "C5-C6-N7-C8 -76°; C5-C6-N9-O10 -169°; C6-N9-O10-H28 -127°; C12-C13-O15-C16 -36°; C13-O15-C16-F17 -168°; C2 on C3 equatorial; Cl4 on C3 axial; N7 on C6 equatorial; N9 on C6 axial; Cl14 on C13 axial; O15 on C13 equatorial; hydrogen bond N7-H···O10 2.15 Å", "energy_above_the_lowest_ev": 0.104}
{"conformer": "4", "shape": "C5-C6-N7-C8 48°; C5-C6-N9-O10 168°; C6-N9-O10-H28 90°; C12-C13-O15-C16 -79°; C13-O15-C16-F17 38°; C2 on C3 equatorial; Cl4 on C3 axial; N7 on C6 equatorial; N9 on C6 axial; Cl14 on C13 axial; O15 on C13 equatorial", "energy_above_the_lowest_ev": 0.142}
{"conformer": "5", "shape": "C5-C6-N7-C8 -79°; C5-C6-N9-O10 175°; C6-N9-O10-H28 131°; C12-C13-O15-C16 -37°; C13-O15-C16-F17 -168°; C2 on C3 equatorial; Cl4 on C3 axial; N7 on C6 equatorial; N9 on C6 axial; Cl14 on C13 axial; O15 on C13 equatorial", "energy_above_the_lowest_ev": 0.167}

C#C[C@]1(Cl)CN[C@H]2C[C@](O)([C@H](N)NC(C)=O)OC[C@H]21

{"conformer": "1", "shape": "C8-C9-O10-H27 -167°; C8-C9-C11-N12 175°; C9-C11-N12-H29 67°; C9-C11-N13-C14 -105°; C11-N13-C14-C15 173°; N6 on C7 axial; O10 on C9 axial; C11 on C9 equatorial; C3 on C19 equatorial; hydrogen bond N6-H···O10 2.19 Å; hydrogen bond O10-H···N12 2.15 Å", "energy_above_the_lowest_ev": 0.000}
{"conformer": "2", "shape": "C8-C9-O10-H27 -125°; C8-C9-C11-N12 -56°; C9-C11-N12-H29 -179°; C9-C11-N13-C14 -83°; C11-N13-C14-C15 -176°; N6 on C7 axial; O10 on C9 axial; C11 on C9 equatorial; C3 on C19 equatorial; hydrogen bond N6-H···O10 2.11 Å; hydrogen bond O10-H···O16 1.80 Å", "energy_above_the_lowest_ev": 0.076}
{"conformer": "3", "shape": "C8-C9-O10-H27 45°; C8-C9-C11-N12 171°; C9-C11-N12-H29 85°; C9-C11-N13-C14 -99°; C11-N13-C14-C15 -172°; hydrogen bond O10-H···N6 1.98 Å; hydrogen bond N12-H···O10 2.20 Å", "energy_above_the_lowest_ev": 0.086}
{"conformer": "4", "shape": "C8-C9-O10-H27 -138°; C8-C9-C11-N12 -58°; C9-C11-N12-H29 -30°; C9-C11-N13-C14 -79°; C11-N13-C14-C15 -168°; N6 on C7 axial; O10 on C9 axial; C11 on C9 equatorial; C3 on C19 equatorial; hydrogen bond N6-H···O10 2.09 Å; hydrogen bond O10-H···O16 1.69 Å", "energy_above_the_lowest_ev": 0.089}
{"conformer": "5", "shape": "C8-C9-O10-H27 -170°; C8-C9-C11-N12 177°; C9-C11-N12-H29 -180°; C9-C11-N13-C14 -98°; C11-N13-C14-C15 173°; hydrogen bond O10-H···N12 2.22 Å", "energy_above_the_lowest_ev": 0.096}

C#C[C@]1(Cl)CN[C@H]2C[C@@](O)([C@@H](N)NC(C)=O)OC[C@@H]21

{"conformer": "1", "shape": "C8-C9-O10-H27 167°; C8-C9-C11-N12 -175°; C9-C11-N12-H29 175°; C9-C11-N13-C14 108°; C11-N13-C14-C15 -173°; N6 on C7 equatorial; O10 on C9 axial; C11 on C9 equatorial; C3 on C19 equatorial; hydrogen bond O10-H···N12 2.17 Å", "energy_above_the_lowest_ev": 0.000}
{"conformer": "2", "shape": "C8-C9-O10-H27 168°; C8-C9-C11-N12 -175°; C9-C11-N12-H29 175°; C9-C11-N13-C14 114°; C11-N13-C14-C15 -178°; N6 on C7 equatorial; O10 on C9 axial; C11 on C9 equatorial; C3 on C19 equatorial; hydrogen bond O10-H···N12 2.18 Å", "energy_above_the_lowest_ev": 0.003}
{"conformer": "3", "shape": "C8-C9-O10-H27 127°; C8-C9-C11-N12 55°; C9-C11-N12-H29 57°; C9-C11-N13-C14 83°; C11-N13-C14-C15 175°; N6 on C7 equatorial; O10 on C9 axial; C11 on C9 equatorial; C3 on C19 equatorial; hydrogen bond O10-H···O16 1.83 Å", "energy_above_the_lowest_ev": 0.074}
{"conformer": "4", "shape": "C8-C9-O10-H27 146°; C8-C9-C11-N12 55°; C9-C11-N12-H29 -86°; C9-C11-N13-C14 74°; C11-N13-C14-C15 170°; N6 on C7 equatorial; O10 on C9 axial; C11 on C9 equatorial; C3 on C19 equatorial; hydrogen bond O10-H···O16 1.70 Å", "energy_above_the_lowest_ev": 0.077}
{"conformer": "5", "shape": "C8-C9-O10-H27 74°; C8-C9-C11-N12 -170°; C9-C11-N12-H29 -61°; C9-C11-N13-C14 -61°; C11-N13-C14-C15 -168°; N6 on C7 equatorial; O10 on C9 axial; C11 on C9 equatorial; C3 on C19 equatorial; hydrogen bond O10-H···O16 1.76 Å", "energy_above_the_lowest_ev": 0.122}

C#C[C@]1(Cl)CNOC1

{"conformer": "1", "shape": "differs in other angles", "energy_above_the_lowest_ev": 0.000}
{"conformer": "2", "shape": "differs in other angles", "energy_above_the_lowest_ev": 0.029}
{"conformer": "3", "shape": "differs in other angles", "energy_above_the_lowest_ev": 0.108}
{"conformer": "4", "shape": "differs in other angles", "energy_above_the_lowest_ev": 0.115}

C#C[C@]1(Cl)Cc2cncnc2C[C@H]1NC

{"conformer": "1", "shape": "C12-C13-N14-C15 -67°", "energy_above_the_lowest_ev": 0.000}
{"conformer": "2", "shape": "C12-C13-N14-C15 -146°", "energy_above_the_lowest_ev": 0.035}
{"conformer": "3", "shape": "C12-C13-N14-C15 69°", "energy_above_the_lowest_ev": 0.048}
{"conformer": "4", "shape": "C12-C13-N14-C15 -132°", "energy_above_the_lowest_ev": 0.055}
{"conformer": "5", "shape": "C12-C13-N14-C15 57°", "energy_above_the_lowest_ev": 0.154}

C#C[C@]1(Cl)Cc2cncnc2C[C@@H]1NC

{"conformer": "1", "shape": "C12-C13-N14-C15 71°", "energy_above_the_lowest_ev": 0.000}
{"conformer": "2", "shape": "C12-C13-N14-C15 68°", "energy_above_the_lowest_ev": 0.019}
{"conformer": "3", "shape": "C12-C13-N14-C15 -70°", "energy_above_the_lowest_ev": 0.060}
{"conformer": "4", "shape": "C12-C13-N14-C15 139°", "energy_above_the_lowest_ev": 0.087}
{"conformer": "5", "shape": "C12-C13-N14-C15 69°", "energy_above_the_lowest_ev": 0.092}